Computed positions (Å), a relaxed molecule. Atoms in no particular order

Positions:
H1 2.441 -2.980 -2.401
C2 1.744 -2.228 -2.060
H3 0.302 0.756 1.153
C4 1.575 -1.052 -2.785
C5 -1.466 2.690 1.181
H6 -0.798 0.422 -0.863
C7 -0.591 0.585 1.758
H8 -0.922 -2.777 0.963
H9 -2.339 3.190 0.785
C10 -0.066 -0.308 -1.180
O11 -1.674 1.354 1.233
C12 -0.371 3.362 1.541
H13 0.512 0.808 -2.914
C14 1.011 -2.440 -0.900
H15 -0.371 4.435 1.429
H16 1.140 -3.358 -0.341
C17 -0.978 -0.856 1.751
H18 0.514 2.893 1.937
C19 0.663 -0.099 -2.344
H20 2.138 -0.888 -3.692
H21 -1.555 -1.207 2.597
H22 -0.386 0.920 2.778
C23 0.112 -1.478 -0.433
C24 -0.639 -1.742 0.805

Bonds of each atom but hydrogen, with their lengths:
C2: H1 1.081, C4 1.392, C14 1.388
C4: C2 1.392, C19 1.391, H20 1.080
C5: H9 1.081, O11 1.353, C12 1.334
C7: H3 1.092, O11 1.428, C17 1.492, H22 1.093
C10: H6 1.081, C19 1.389, C23 1.399
O11: C5 1.353, C7 1.428
C12: C5 1.334, H15 1.079, H18 1.077
C14: C2 1.388, H16 1.083, C23 1.397
C17: C7 1.492, H21 1.083, C24 1.340
C19: C4 1.391, C10 1.389, H13 1.082
C23: C10 1.399, C14 1.397, C24 1.472
C24: H8 1.085, C17 1.340, C23 1.472

Double bonds: C5=C12, C17=C24
Aromatic bonds: C2:C4, C2:C14, C4:C19, C10:C19, C10:C23, C14:C23

C17=C24 Z: C7 and C23 on the same side

SMILES: C=COC/C=C\c1ccccc1

Atoms in the order of the SMILES: C12, C5, O11, C7, C17, C24, C23, C14, C2, C4, C19, C10